Conformers, computed (gas phase, atoms numbered as in the SMILES, hydrogens last, ±0.1 kcal/mol):

**C[C@](Cl)(c1cc2c(cc1S(N)(=O)=O)CCO2)[Si](C)(C)C**

conformer: shape | ΔE (kcal/mol)
1: C1-C2-C4-C5 153°; C8-C9-S10-N11 -108°; C9-S10-N11-H26 -114°; C1-C2-Si17-C18 78° | 0.00
2: C1-C2-C4-C5 138°; C8-C9-S10-N11 -101°; C9-S10-N11-H26 70°; C1-C2-Si17-C18 -5° | 0.04
3: C1-C2-C4-C5 -103°; C8-C9-S10-N11 -96°; C9-S10-N11-H26 142°; C1-C2-Si17-C18 -63° | 0.51
4: C1-C2-C4-C5 161°; C8-C9-S10-N11 119°; C9-S10-N11-H26 -88°; C1-C2-Si17-C18 -42° | 2.11
5: C1-C2-C4-C5 -91°; C8-C9-S10-N11 135°; C9-S10-N11-H26 104°; C1-C2-Si17-C18 -65° | 3.19

**C[C@H]1[C@H](O)Cc2ncoc2[C@H]1[N+](=O)[O-]**

1: C2-C3-O4-H20 79°; C10-C11-N12-O13 -135° | 0.00
2: C2-C3-O4-H20 -75°; C10-C11-N12-O13 -135° | 0.80
3: C2-C3-O4-H20 -178°; C10-C11-N12-O13 -163° | 0.84
4: C2-C3-O4-H20 63°; C10-C11-N12-O13 -163° | 1.40

**C[C@H]1[C@@H](O)Cc2ncoc2[C@H]1[N+](=O)[O-]**

1: C2-C3-O4-H20 56°; C10-C11-N12-O13 41°; hydrogen bond O4-H···O13 1.99 Å | 0.00
2: C2-C3-O4-H20 -68°; C10-C11-N12-O13 -163° | 2.56
3: C2-C3-O4-H20 -178°; C10-C11-N12-O13 -163° | 2.58
4: C2-C3-O4-H20 173°; C10-C11-N12-O13 -167° | 3.35
5: C2-C3-O4-H20 -66°; C10-C11-N12-O13 -173° | 3.69

**C[C@H]1[C@@H](O)Cc2ncoc2[C@@H]1[N+](=O)[O-]**

1: C2-C3-O4-H20 179°; C10-C11-N12-O13 -51° | 0.00
2: C2-C3-O4-H20 -171°; C10-C11-N12-O13 159° | 0.14
3: C2-C3-O4-H20 76°; C10-C11-N12-O13 -21° | 1.03

**CC#C[C@H]1CC[C@H](c2ccncc2)C1=O**

1: C6-C7-C8-C9 1° | 0.00
2: C6-C7-C8-C9 175° | 0.51
3: C6-C7-C8-C9 -113° | 1.27

**CC#C[C@H]1CC[C@@H](c2ccncc2)C1=O**

1: C6-C7-C8-C9 -113° | 0.00
2: C6-C7-C8-C9 178° | 0.60
3: C6-C7-C8-C9 -176° | 1.11
4: C6-C7-C8-C9 -76° | 1.19
5: C6-C7-C8-C9 -71° | 1.25